Dissociation curves, computed (gas phase, molecules kept rigid in the shapes that they have in contact, zero with the same shapes far apart, machine-learned potential, ±0.4 kJ/mol):

CC (ethane) and COC=O (methyl formate), C···C

distance (Å),interaction energy (kJ/mol)
3.13,-3
3.33,-7
3.53,-8
3.73,-8
3.93,-7
4.23,-5
4.53,-4
5.03,-2
5.53,-1
6.53,0
7.53,0
9.53,0

CCC=C=C[SiH3] and Clc1ccccc1 (chlorobenzene), Si···C

distance (Å),interaction energy (kJ/mol)
3.51,-14
3.71,-19
3.91,-20
4.11,-20
4.31,-18
4.61,-15
4.91,-12
5.41,-8
5.91,-6
6.91,-3
7.91,-1
9.91,0

CSC (dimethyl sulfide) and COC=O (methyl formate), S···H

distance (Å),interaction energy (kJ/mol)
2.46,-9
2.66,-16
2.86,-18
3.06,-17
3.26,-15
3.56,-11
3.86,-9
4.36,-5
4.86,-3
5.86,-2
6.86,-1
8.86,0

C#CCC(=N)S and Clc1ccccc1 (chlorobenzene), S···Cl

distance (Å),interaction energy (kJ/mol)
3.41,-9
3.61,-17
3.81,-18
4.01,-17
4.21,-15
4.51,-12
4.81,-9
5.31,-5
5.81,-3
6.81,-1
7.81,0
9.81,0

CC(=N)[N+](=O)[O-] and C#C (acetylene), C···C

distance (Å),interaction energy (kJ/mol)
2.93,-6
3.13,-13
3.33,-14
3.53,-13
3.73,-11
4.03,-9
4.33,-6
4.83,-4
5.33,-2
6.33,-1
7.33,0
9.33,0

Brc1ccon1 and Fc1ccccc1 (fluorobenzene), Br···C

distance (Å),interaction energy (kJ/mol)
3.48,-11
3.68,-18
3.88,-20
4.08,-19
4.28,-17
4.58,-13
4.88,-10
5.38,-6
5.88,-4
6.88,-2
7.88,-1
9.88,0